Heats of reaction (computed, gas phase, 298.15 K, machine-learned potential, ±3 kJ/mol):

reaction	type	heat of reaction (kJ/mol)
CN(C)CC(=S)B(O)O + chlorine, ClCl ⇌ CN(CCl)CC(=S)B(O)O + hydrogen chloride, Cl	chlorination of a saturated carbon	-132.0
CN(C)CC(=S)B(O)O + chlorine, ClCl ⇌ CN(C)C(Cl)C(=S)B(O)O + hydrogen chloride, Cl	chlorination of a saturated carbon	-125.9
CN(C)CC(=S)B(O)O + methane, C ⇌ CC(=S)B(O)O + trimethylamine, CN(C)C	exchange of groups with methane	22.9
CN(C)CC(=S)B(O)O + methane, C ⇌ CCN(C)C + OB(O)C=S	exchange of groups with methane	44.0